Relaxed molecules: calculated positions (Å); atoms in the order of the SMILES, hydrogens last

atom  x (Å)   y (Å)   z (Å)
N1    -1.208  -5.054  2.117
C2    -0.787  -3.792  1.687
C3    0.333   -3.654  0.868
C4    0.786   -2.393  0.499
C5    0.144   -1.234  0.933
C6    0.601   0.129   0.496
C7    -0.249  0.693   -0.652
N8    -0.099  -0.178  -1.813
C9    0.188   2.099   -0.985
C10   1.288   2.332   -1.811
C11   1.710   3.631   -2.071
C12   1.040   4.713   -1.508
C13   -0.056  4.488   -0.683
C14   -0.479  3.188   -0.427
C15   -0.976  -1.384  1.753
C16   -1.438  -2.637  2.129
H17   -2.183  -5.100  2.363
H18   -0.954  -5.805  1.498
H19   0.856   -4.539  0.526
H20   1.657   -2.308  -0.137
H21   0.553   0.828   1.333
H22   1.638   0.090   0.157
H23   -1.287  0.744   -0.295
H24   -0.694  0.139   -2.568
H25   -0.390  -1.118  -1.574
H26   1.798   1.488   -2.254
H27   2.561   3.801   -2.715
H28   1.368   5.722   -1.714
H29   -0.587  5.322   -0.247
H30   -1.337  3.015   0.209
H31   -1.494  -0.503  2.111
H32   -2.301  -2.724  2.775

SMILES: Nc1ccc(C[C@H](N)c2ccccc2)cc1

atom  x (Å)   y (Å)   z (Å)
C1    0.108   2.239   -2.875
O2    0.011   1.651   -1.579
C3    0.090   0.309   -1.467
C4    0.210   -0.541  -2.708
O5    0.307   -1.895  -2.372
N6    0.057   -0.267  -0.342
C7    -0.060  0.567   0.840
C8    -0.127  -0.287  2.054
C9    -0.128  -1.627  2.262
C10   -0.223  -1.808  3.682
C11   -0.270  -0.568  4.219
O12   -0.213  0.379   3.239
H13   -0.040  3.302   -2.724
H14   -0.662  1.859   -3.543
H15   1.093   2.070   -3.308
H16   1.092   -0.231  -3.276
H17   -0.665  -0.371  -3.343
H18   0.245   -1.915  -1.405
H19   -0.951  1.198   0.781
H20   0.793   1.248   0.914
H21   -0.072  -2.382  1.501
H22   -0.252  -2.737  4.224
H23   -0.341  -0.196  5.225

SMILES: CO/C(CO)=N\Cc1ccco1